**Bond lengths and angles of COCON[C@@](N)(Cl)[Si@](C)(CF)n1nnc(C(F)(F)F)n1 (computed, isolated molecules, atoms numbered as in the SMILES, hydrogens last)**

bond: length (Å)
- C1-O2: 1.425
- O2-C3: 1.396
- C3-O4: 1.408
- O4-N5: 1.430
- N5-C6: 1.423
- C6-N7: 1.422
- C6-Cl8: 1.888
- C6-Si9: 1.891
- Si9-C10: 1.835
- Si9-C11: 1.875
- C11-F12: 1.400
- Si9-N13: 1.799
- N13:N14: 1.331
- N14:N15: 1.304
- N15:C16: 1.348
- C16-C17: 1.498
- C17-F18: 1.331
- C17-F19: 1.331
- C17-F20: 1.329
- C16:N21: 1.318
- N21:N13: 1.334

angle: value (degrees)
- C1-O2-C3: 112.2
- O2-C3-O4: 112.8
- C3-O4-N5: 111.5
- O4-N5-C6: 112.4
- N5-C6-N7: 111.4
- N5-C6-Cl8: 111.5
- N5-C6-Si9: 110.2
- N7-C6-Cl8: 111.4
- N7-C6-Si9: 106.3
- Cl8-C6-Si9: 105.8
- C6-Si9-C10: 113.5
- C6-Si9-C11: 108.5
- C6-Si9-N13: 105.7
- C10-Si9-C11: 115.0